Electron affinities of radicals, computed (gas phase, 298.15 K, ±0.5 kcal/mol)

radical	anion	electron affinity (kcal/mol)
CC#C[CH]C(=O)C(O)c1ccc(C)cc1	CC#C[CH-]C(=O)C(O)c1ccc(C)cc1	56.5
CC#CCC(=O)[C](O)c1ccc(C)cc1	CC#CCC(=O)[C-](O)c1ccc(C)cc1	40.8
CC#CCC(=O)C([O])c1ccc(C)cc1	CC#CCC(=O)C([O-])c1ccc(C)cc1	63.4
[CH2]C(=O)C(N)O	[CH2-]C(=O)C(N)O	52.1
CC(=O)[C](N)O	CC(=O)[C-](N)O	23.0
CC(=O)C([NH])O	CC(=O)C([NH-])O	37.7
CC(=O)C(N)[O]	CC(=O)C(N)[O-]	57.2
[CH2]C(=O)C(O)B(O)O	[CH2-]C(=O)C(O)B(O)O	58.1
CC(=O)[C](O)B(O)O	CC(=O)[C-](O)B(O)O	43.2
CC(=O)C([O])B(O)O	CC(=O)C([O-])B(O)O	63.8
CC(=O)C(O)B([O])O	CC(=O)C(O)B([O-])O	80.7
[CH2]C(=O)C(O)C#N	[CH2-]C(=O)C(O)C#N	66.9
CC(=O)[C](O)C#N	CC(=O)[C-](O)C#N	56.1
CC(=O)C([O])C#N	CC(=O)C([O-])C#N	75.2
CC(=O)[C](O)C(=O)O	CC(=O)[C-](O)C(=O)O	59.4
CC(=O)C(O)C([O])=O	CC(=O)C(O)C(=O)[O-]	98.2
[CH2]C(=O)C(O)C(C)(C)C	[CH2-]C(=O)C(O)C(C)(C)C	54.3
CC(=O)[C](O)C(C)(C)C	CC(=O)[C-](O)C(C)(C)C	30.6
CC(=O)C([O])C(C)(C)C	CC(=O)C([O-])C(C)(C)C	56.6
[CH2]C(=O)C(O)C(C)C	[CH2-]C(=O)C(O)C(C)C	53.4
CC(=O)[C](O)C(C)C	CC(=O)[C-](O)C(C)C	30.1
CC(=O)C([O])C(C)C	CC(=O)C([O-])C(C)C	55.4
[CH2]C(=O)C(O)C1CC1	[CH2-]C(=O)C(O)C1CC1	53.1
CC(=O)[C](O)C1CC1	CC(=O)[C-](O)C1CC1	28.5
CC(=O)C([O])C1CC1	CC(=O)C([O-])C1CC1	56.8